## Computed reaction enthalpies from bond strengths (gas phase, 298.15 K, bond dissociation enthalpies in kJ/mol, ±3 kJ/mol)

c1ccc(-c2ncc[nH]2)cc1 + Cl → Clc1c[nH]c(-c2ccccc2)n1 + [H][H]
Broken: C-H in c1ccc(-c2ncc[nH]2)cc1 491.5, Cl-H in Cl 431.1
Formed: C-Cl in Clc1c[nH]c(-c2ccccc2)n1 419.0, H-H in [H][H] 435.4
ΔH = 922.6 - 854.4 = 68.2 kJ/mol

N#CN(C(=O)O)c1ccc(C(F)(F)F)cc1 + ClCl → Cl + N#CN(C(=O)O)c1ccc(C(F)(F)F)cc1Cl
Broken: H-C in N#CN(C(=O)O)c1ccc(C(F)(F)F)cc1 476.3, Cl-Cl in ClCl 242.0
Formed: H-Cl in Cl 431.1, C-Cl in N#CN(C(=O)O)c1ccc(C(F)(F)F)cc1Cl 395.2
ΔH = 718.3 - 826.3 = -108.0 kJ/mol